Enthalpies of homolysis (calculated, gas phase, 298.15 K, machine-learned potential, ±2 kJ/mol):

CS(=O)CC(=O)C(=O)CC=O

bond,radicals formed,enthalpy of homolysis (kJ/mol)
C-S,C[S]=O + [CH2]C(=O)C(=O)CC=O,192
C-S,[CH3] + O=CCC(=O)C(=O)C[S]=O,232
C-C,CS(=O)CC(=O)[C]=O + [CH2]C=O,314
C-C,[CH2]C(=O)C(=O)CS(C)=O + [CH]=O,315
C-C,CS(=O)C[C]=O + O=[C]CC=O,316
C-C,[CH2]S(C)=O + O=[C]C(=O)CC=O,343
C-H,CS(=O)CC(=O)C(=O)C[C]=O + [H],375
C-H,CS(=O)CC(=O)C(=O)[CH]C=O + [H],377
C-H,CS(=O)[CH]C(=O)C(=O)CC=O + [H],386
C-H,[CH2]S(=O)CC(=O)C(=O)CC=O + [H],428

C=CC(=C)O

bond,radicals formed,enthalpy of homolysis (kJ/mol)
O-H,C=CC(=C)[O] + [H],361
C-O,C=[C]C=C + [OH],425
C-H,C=[C]C(=C)O + [H],442
C-H,[CH]=CC(=C)O + [H],466
C-H,[CH]=C(O)C=C + [H],477
C-C,[CH]=C + C=[C]O,482

CNC(=O)CN[N+](=O)[O-]

bond,radicals formed,enthalpy of homolysis (kJ/mol)
N-N,CNC(=O)C[NH] + O=[N+][O-],202
C-C,CN[C]=O + [CH2]N[N+](=O)[O-],343
C-N,[CH2]C(=O)NC + [NH][N+](=O)[O-],366
C-H,CNC(=O)[CH]N[N+](=O)[O-] + [H],370
C-H,[CH2]NC(=O)CN[N+](=O)[O-] + [H],396
C-N,[CH3] + [NH]C(=O)CN[N+](=O)[O-],405
C-N,C[NH] + O=[C]CN[N+](=O)[O-],415
N-H,CNC(=O)C[N][N+](=O)[O-] + [H],426
N-H,C[N]C(=O)CN[N+](=O)[O-] + [H],450